Enthalpies of isomers, calculated (isolated molecules, 298.15 K):

C10H16F2N5O2PS (±0.013 eV)

isomer	ΔH relative to the lowest isomer listed (eV)
CS[C@H](NC(C)=O)[P@@](CC=O)n1nnc(CN)c1C(F)F	0.000
CS[C@H](NC(C)=O)[P@](CC=O)n1nnc(CN)c1C(F)F	0.040

C17H22N2O (±0.04 eV)

isomer	ΔH relative to the lowest isomer listed (eV)
CNC(C)(C)c1c(C)ccc2c1[C@H](C#N)[C@@H](C(C)=O)C2	0.000
C(=C\[C@]12CCO[C@H]1CCN2)/c1cccc2c1CNCC2	0.621
C=CCC(C)(C)N(COc1ccccc1)C1(C#N)CC1	1.998